Bonds broken and formed (computed, isolated molecules, 298.15 K, bond dissociation enthalpies in kJ/mol, ±2 kJ/mol):

OB(O)n1ncnn1 + N → Nc1nnn(B(O)O)n1 + [H][H]; broken C-H in OB(O)n1ncnn1 504.6, N-H in N 448.6; formed C-N in Nc1nnn(B(O)O)n1 483.8, H-H in [H][H] 435.4; ΔH 953.2 - 919.2 = 34.0 kJ/mol